A distorted molecule: computed positions (Å) and forces (kcal/mol/Å, ±0.2); atoms in the order of the SMILES, hydrogens last

## C=C[C@@H](C#CC)SC#N

Energy above the relaxed shape: 27.0 kcal/mol

atom x y z Fx Fy Fz
C1 -1.571 1.931 1.066 107.8 50.3 24.2
C2 -0.429 1.262 0.797 -4.9 -25.7 5.4
C3 -0.505 -0.260 0.390 47.2 66.3 -8.8
C4 0.361 -0.514 -0.762 54.4 -15.9 -29.8
C5 1.236 -0.741 -1.607 -69.8 26.1 62.0
C6 2.115 -0.937 -2.705 45.3 -62.9 27.9
S7 0.019 -1.304 1.744 -15.1 -11.2 24.7
C8 -1.299 -1.011 2.847 213.4 -51.6 -192.9
N9 -2.076 -0.794 3.567 -192.9 50.8 175.7
H10 -1.483 2.943 1.541 -7.4 -23.4 -17.9
H11 -2.469 1.499 0.971 -72.9 -32.5 -9.0
H12 0.610 1.636 0.970 -27.5 -4.4 -4.6
H13 -1.458 -0.462 0.063 -56.8 -15.2 -4.5
H14 1.573 -1.382 -3.508 -3.0 -2.7 -19.2
H15 2.650 -0.064 -2.965 9.5 20.6 -11.0
H16 2.895 -1.728 -2.331 -27.1 31.4 -22.2

Bond to hydrogen, length, relaxed length, force on H away from its neighbour:
C1–H10 1.121 1.080 -29.3
C1–H11 1.001 1.081 80.3
C2–H12 1.118 1.082 -27.7
C3–H13 1.028 1.088 57.1
C6–H14 1.066 1.088 17.1
C6–H15 1.056 1.088 24.5
C6–H16 1.172 1.088 -46.3